Computed bonds broken and formed (isolated molecules, 298.15 K, bond dissociation enthalpies in kcal/mol, ±0.5 kcal/mol):

NCCC(O)CO + ClCl (chlorine) → NCCC(O)(Cl)CO + Cl (hydrogen chloride)
Broken: C-H in NCCC(O)CO 93.3, Cl-Cl in ClCl (chlorine) 57.8
Formed: C-Cl in NCCC(O)(Cl)CO 83.1, H-Cl in Cl (hydrogen chloride) 103.0
ΔH = 151.1 - 186.1 = -35.0 kcal/mol